## Calculated geometry and vibrations of C1C[C@@H]2CNCC[C@]23CCNC[C@H]3CN1, C12H23N3 (isolated molecules, Å, at the energy minimum)

38
C12H23N3
C -1.9975 1.1229 -1.7752
C -2.0430 -0.2710 -1.0846
C -0.6557 -0.8710 -0.8854
C -0.6285 -2.3893 -0.7347
N 0.7303 -2.9257 -0.8367
C 1.6761 -2.2394 0.0412
C 1.6165 -0.7072 0.0011
C 0.1826 -0.1964 0.2238
C -0.3049 -0.5577 1.6419
C 0.4682 0.1839 2.7254
N 0.3730 1.6247 2.5202
C 0.8734 2.0306 1.2112
C 0.0413 1.3392 0.1378
C 0.2609 1.9744 -1.2292
N -0.6604 1.4630 -2.2528
H -2.4047 1.8842 -1.0982
H -2.6457 1.1081 -2.6504
H -2.6187 -0.9554 -1.7116
H -2.5821 -0.1955 -0.1379
H -0.1232 -0.6719 -1.8188
H -1.2285 -2.8488 -1.5218
H -1.0597 -2.7117 0.2158
H 1.0389 -2.8039 -1.7940
H 1.4950 -2.5843 1.0614
H 2.6793 -2.5755 -0.2216
H 2.3129 -0.3149 0.7436
H 1.9658 -0.3596 -0.9759
H -1.3618 -0.2955 1.7326
H -0.2238 -1.6261 1.8341
H 0.0399 -0.0494 3.7003
H 1.5098 -0.1686 2.7373
H 0.8793 2.1088 3.2490
H 0.7542 3.1117 1.1239
H 1.9409 1.8061 1.0700
H -0.9922 1.5568 0.4234
H 0.1398 3.0577 -1.0914
H 1.2852 1.8092 -1.5744
H -0.7331 2.1374 -2.9994

Harmonic vibrations (cm^-1): 81, 116, 147, 197, 205, 208, 269, 303, 311, 325, 332, 369, 401, 425, 435, 466, 476, 521, 550, 553, 594, 627, 674, 775, 803, 806, 818, 840, 866, 887, 907, 914, 934, 976, 984, 994, 1003, 1032, 1034, 1042, 1073, 1084, 1110, 1131, 1144, 1151, 1163, 1173, 1176, 1186, 1200, 1217, 1224, 1246, 1256, 1278, 1293, 1297, 1302, 1315, 1326, 1338, 1350, 1358, 1364, 1374, 1384, 1392, 1398, 1406, 1424, 1425, 1434, 1480, 1485, 1488, 1490, 1497, 1498, 1510, 1512, 1514, 1519, 1524, 1527, 2953, 2955, 2959, 2970, 3021, 3027, 3030, 3030, 3036, 3039, 3042, 3045, 3065, 3066, 3074, 3078, 3082, 3086, 3087, 3109, 3502, 3533, 3560
Zero-point energy: 222.4 kcal/mol
Entropy at 298.15 K (vibrations below 60 cm^-1 counted as 60): 453.1 J/(mol K)
Rotational constants (GHz): 0.712, 0.675, 0.452